A distorted molecule, calculated positions (Å) and forces (kJ/mol/Å, ±0.9). Atoms in the order of the SMILES, hydrogens last

CC(=O)[C@@H](O)[C@@H](O)CCC(=O)O

Energy above the relaxed shape: 261.5 kJ/mol

{"atoms": ["C", "C", "O", "C", "O", "C", "O", "C", "C", "C", "O", "O", "H", "H", "H", "H", "H", "H", "H", "H", "H", "H", "H", "H"],
 "positions": [[0.095, 2.149, 1.421], [-1.004, 1.075, 1.699], [-2.122, 1.164, 1.889], [-0.393, -0.309, 1.75], [-1.449, -1.321, 2.178], [0.265, -0.761, 0.531], [0.914, -2.019, 0.662], [-0.608, -0.744, -0.8], [0.131, -0.961, -1.99], [1.006, 0.164, -2.423], [1.142, 1.382, -1.867], [1.864, -0.127, -3.539], [-0.492, 3.12, 1.566], [0.883, 2.151, 2.089], [0.257, 2.152, 0.45], [0.403, -0.37, 2.527], [-2.22, -0.74, 2.148], [1.182, -0.14, 0.404], [0.115, -2.552, 1.042], [-1.048, 0.286, -0.74], [-1.359, -1.43, -0.625], [-0.492, -1.079, -2.8], [0.772, -1.877, -1.85], [2.321, 0.687, -3.657]],
 "forces": [[-579.3, 191.8, 327.9], [800.7, -127.4, -74.5], [-659.2, 172.1, 86.1], [-103.0, -234.0, 238.8], [163.1, 175.6, -97.3], [234.3, 17.6, -322.2], [-323.3, -167.5, 153.5], [16.1, 354.7, 453.5], [334.3, -72.1, -70.5], [337.2, 576.8, 87.3], [-110.5, -634.8, -272.1], [-281.2, -71.8, 254.9], [89.9, -91.5, 5.1], [166.3, -43.4, 93.7], [160.0, -34.9, -436.5], [-61.9, 30.3, -17.3], [-36.0, -26.5, 13.9], [-91.0, 36.5, -25.5], [228.4, 59.2, -83.3], [-2.3, -78.8, -56.1], [-162.2, -144.0, 2.1], [-140.5, -78.6, -190.4], [-47.1, 78.3, -52.0], [67.3, 112.3, -19.0]]}